# Vibrations of CCNC(=O)c1nc[nH]n1, C5H8N4O, calculated (isolated molecules, harmonic)

Harmonic vibrations (cm^-1): 47, 63, 82, 155, 218, 236, 319, 362, 459, 506, 527, 579, 681, 685, 755, 814, 864, 870, 915, 986, 997, 1082, 1109, 1123, 1173, 1187, 1240, 1301, 1334, 1356, 1396, 1418, 1474, 1483, 1487, 1500, 1513, 1541, 1592, 1761, 3044, 3070, 3113, 3126, 3139, 3272, 3628, 3672
Zero-point energy: 378.4 kJ/mol
Entropy at 298.15 K (vibrations below 60 cm^-1 counted as 60): 403.9 J/(mol K)
Rotational constants (GHz): 3.719, 0.749, 0.661